## Bond lengths and angles (computed, gas phase, atoms numbered as in the SMILES, hydrogens last)

### CC(=O)C/C=C\C=C\F

bond: length (Å)
- C1-C2: 1.506
- C2=O3: 1.210
- C2-C4: 1.523
- C4-C5: 1.501
- C5=C6: 1.342
- C6-C7: 1.451
- C7=C8: 1.331
- C8-F9: 1.339
- C1-H10: 1.090
- C1-H11: 1.085
- C1-H12: 1.091
- C4-H13: 1.089
- C4-H14: 1.088
- C5-H15: 1.083
- C6-H16: 1.084
- C7-H17: 1.081
- C8-H18: 1.080

angle: value (degrees)
- C1-C2-O3: 122.6
- C1-C2-C4: 116.3
- O3-C2-C4: 121.1
- C2-C4-C5: 108.7
- C4-C5-C6: 126.4
- C5-C6-C7: 126.1
- C6-C7-C8: 121.2
- C7-C8-F9: 121.5

### CC(=O)C/C=C/C=C\[S@](C)=O

bond: length (Å)
- C1-C2: 1.504
- C2=O3: 1.210
- C2-C4: 1.522
- C4-C5: 1.498
- C5=C6: 1.341
- C6-C7: 1.452
- C7=C8: 1.343
- C8-S9: 1.770
- S9-C10: 1.801
- S9=O11: 1.481
- C1-H12: 1.085
- C1-H13: 1.090
- C1-H14: 1.091
- C4-H15: 1.090
- C4-H16: 1.089
- C5-H17: 1.086
- C6-H18: 1.081
- C7-H19: 1.086
- C8-H20: 1.084
- C10-H21: 1.087
- C10-H22: 1.087
- C10-H23: 1.088

angle: value (degrees)
- C1-C2-O3: 122.7
- C1-C2-C4: 116.3
- O3-C2-C4: 121.0
- C2-C4-C5: 108.8
- C4-C5-C6: 123.9
- C5-C6-C7: 120.9
- C6-C7-C8: 128.2
- C7-C8-S9: 127.6
- C8-S9-C10: 95.6
- C8-S9-O11: 110.7
- C10-S9-O11: 106.4

### CC(=O)C/C=C/C=C/[SiH3]

bond: length (Å)
- C1-C2: 1.505
- C2=O3: 1.210
- C2-C4: 1.523
- C4-C5: 1.498
- C5=C6: 1.340
- C6-C7: 1.453
- C7=C8: 1.346
- C8-Si9: 1.851
- C1-H10: 1.090
- C1-H11: 1.085
- C1-H12: 1.091
- C4-H13: 1.089
- C4-H14: 1.091
- C5-H15: 1.085
- C6-H16: 1.086
- C7-H17: 1.087
- C8-H18: 1.087
- Si9-H19: 1.476
- Si9-H20: 1.477
- Si9-H21: 1.477

angle: value (degrees)
- C1-C2-O3: 122.6
- C1-C2-C4: 116.3
- O3-C2-C4: 121.1
- C2-C4-C5: 109.3
- C4-C5-C6: 124.3
- C5-C6-C7: 123.4
- C6-C7-C8: 124.2
- C7-C8-Si9: 122.9

### CC(=O)C/C=C/C=C/[Si](C)(C)C

bond: length (Å)
- C1-C2: 1.505
- C2=O3: 1.210
- C2-C4: 1.522
- C4-C5: 1.499
- C5=C6: 1.340
- C6-C7: 1.453
- C7=C8: 1.346
- C8-Si9: 1.861
- Si9-C10: 1.869
- Si9-C11: 1.869
- Si9-C12: 1.867
- C1-H13: 1.090
- C1-H14: 1.091
- C1-H15: 1.085
- C4-H16: 1.091
- C4-H17: 1.089
- C5-H18: 1.085
- C6-H19: 1.086
- C7-H20: 1.087
- C8-H21: 1.090
- C10-H22: 1.090
- C10-H23: 1.091
- C10-H24: 1.091
- C11-H25: 1.091
- C11-H26: 1.090
- C11-H27: 1.091
- C12-H28: 1.091
- C12-H29: 1.091
- C12-H30: 1.091

angle: value (degrees)
- C1-C2-O3: 122.5
- C1-C2-C4: 116.3
- O3-C2-C4: 121.1
- C2-C4-C5: 109.3
- C4-C5-C6: 124.4
- C5-C6-C7: 123.5
- C6-C7-C8: 124.5
- C7-C8-Si9: 124.5
- C8-Si9-C10: 109.1
- C8-Si9-C11: 109.2
- C8-Si9-C12: 109.4
- C10-Si9-C11: 109.0
- C10-Si9-C12: 110.0
- C11-Si9-C12: 110.1

### CC(=O)C/C=C\C=C/[Si](C)(C)C

bond: length (Å)
- C1-C2: 1.505
- C2=O3: 1.210
- C2-C4: 1.523
- C4-C5: 1.501
- C5=C6: 1.344
- C6-C7: 1.454
- C7=C8: 1.349
- C8-Si9: 1.874
- Si9-C10: 1.869
- Si9-C11: 1.867
- Si9-C12: 1.870
- C1-H13: 1.091
- C1-H14: 1.090
- C1-H15: 1.085
- C4-H16: 1.088
- C4-H17: 1.089
- C5-H18: 1.083
- C6-H19: 1.083
- C7-H20: 1.085
- C8-H21: 1.088
- C10-H22: 1.091
- C10-H23: 1.090
- C10-H24: 1.091
- C11-H25: 1.091
- C11-H26: 1.091
- C11-H27: 1.091
- C12-H28: 1.091
- C12-H29: 1.091
- C12-H30: 1.090

angle: value (degrees)
- C1-C2-O3: 122.6
- C1-C2-C4: 116.2
- O3-C2-C4: 121.2
- C2-C4-C5: 108.8
- C4-C5-C6: 126.6
- C5-C6-C7: 126.2
- C6-C7-C8: 124.6
- C7-C8-Si9: 128.3
- C8-Si9-C10: 110.7
- C8-Si9-C11: 106.8
- C8-Si9-C12: 110.8
- C10-Si9-C11: 109.3
- C10-Si9-C12: 110.1
- C11-Si9-C12: 109.1